**Computed conformers (isolated molecules, atoms numbered as in the SMILES, hydrogens last, ±0.4 kJ/mol)**

O=C(Cc1c[nH]nn1)[C@H]1C[C@H]2CCCSCN[C@@H]2CS1:

| conformer | shape | relative energy (kJ/mol) |
| --- | --- | --- |
| 1 | O1-C2-C3-C4 18°; C2-C3-C4-C5 -33°; O1-C2-C9-C10 -2°; C2 on C9 equatorial; C12 on C11 equatorial; N17 on C18 equatorial | 0.00 |
| 2 | O1-C2-C3-C4 59°; C2-C3-C4-C5 -77°; O1-C2-C9-C10 -8°; C2 on C9 equatorial; C12 on C11 equatorial; N17 on C18 equatorial | 2.73 |
| 3 | O1-C2-C3-C4 -123°; C2-C3-C4-C5 -111°; O1-C2-C9-C10 94°; C2 on C9 equatorial; C12 on C11 equatorial; N17 on C18 equatorial | 4.74 |
| 4 | O1-C2-C3-C4 -54°; C2-C3-C4-C5 -51°; O1-C2-C9-C10 -8°; C2 on C9 equatorial; C12 on C11 equatorial; N17 on C18 equatorial | 8.02 |
| 5 | O1-C2-C3-C4 -122°; C2-C3-C4-C5 -110°; O1-C2-C9-C10 93°; C2 on C9 equatorial; C12 on C11 equatorial; N17 on C18 equatorial | 10.13 |

O=C(Cc1cc(/C=C\c2cnoc2)cnc1NO)[C@H]1CCCCO1:

| conformer | shape | relative energy (kJ/mol) |
| --- | --- | --- |
| 1 | O1-C2-C3-C4 -93°; C2-C3-C4-C5 -104°; C5-C6-C7-C8 -108°; C7-C8-C9-C10 -178°; N15-C16-N17-O18 11°; C2 on C19 equatorial; hydrogen bond N17-H···O1 2.09 Å; hydrogen bond O18-H···N15 1.90 Å | 0.00 |
| 2 | O1-C2-C3-C4 90°; C2-C3-C4-C5 -71°; C5-C6-C7-C8 -43°; C7-C8-C9-C10 154°; N15-C16-N17-O18 12°; C2 on C19 equatorial; hydrogen bond N17-H···O24 1.96 Å; hydrogen bond O18-H···N15 1.89 Å | 1.75 |
| 3 | O1-C2-C3-C4 11°; C2-C3-C4-C5 114°; C5-C6-C7-C8 -116°; C7-C8-C9-C10 -170°; N15-C16-N17-O18 -4°; C2 on C19 equatorial; hydrogen bond N17-H···O1 2.16 Å; hydrogen bond O18-H···N15 1.89 Å | 4.60 |
| 4 | O1-C2-C3-C4 10°; C2-C3-C4-C5 114°; C5-C6-C7-C8 -125°; C7-C8-C9-C10 -167°; N15-C16-N17-O18 -2°; C2 on C19 axial; hydrogen bond N17-H···O1 2.18 Å; hydrogen bond O18-H···N15 1.90 Å | 10.77 |
| 5 | O1-C2-C3-C4 -84°; C2-C3-C4-C5 -105°; C5-C6-C7-C8 129°; C7-C8-C9-C10 172°; N15-C16-N17-O18 10°; C2 on C19 equatorial; hydrogen bond N17-H···O1 2.03 Å; hydrogen bond O18-H···N15 1.91 Å | 15.83 |

O=C(Cc1cc(/C=N\O)cs1)[C@H]1CC[C@H]2C[C@H]2OC1:

| conformer | shape | relative energy (kJ/mol) |
| --- | --- | --- |
| 1 | O1-C2-C3-C4 -95°; C2-C3-C4-C5 -117°; C5-C6-C7-N8 3°; C7-N8-O9-H24 -180°; O1-C2-C12-C13 93° | 0.00 |
| 2 | O1-C2-C3-C4 -93°; C2-C3-C4-C5 -116°; C5-C6-C7-N8 2°; C7-N8-O9-H24 -179°; O1-C2-C12-C13 93° | 0.00 |
| 3 | O1-C2-C3-C4 -125°; C2-C3-C4-C5 -113°; C5-C6-C7-N8 2°; C7-N8-O9-H24 -180°; O1-C2-C12-C13 -127° | 6.01 |
| 4 | O1-C2-C3-C4 17°; C2-C3-C4-C5 -104°; C5-C6-C7-N8 179°; C7-N8-O9-H24 -179°; O1-C2-C12-C13 119° | 8.02 |
| 5 | O1-C2-C3-C4 -113°; C2-C3-C4-C5 -109°; C5-C6-C7-N8 1°; C7-N8-O9-H24 179°; O1-C2-C12-C13 -71° | 9.23 |